Reaction thermochemistry (computed, isolated molecules, 298.15 K, from a machine-learned potential, ±3 kJ/mol):

reaction	type	reaction enthalpy (kJ/mol)
CC(=O)Nc1ncccc1C(C)C + water, O ⇌ acetic acid, CC(=O)O + CC(C)c1cccnc1N	hydrolysis of the C(=O)-N bond	-5
CC(=O)Nc1ncccc1C(C)C + chlorine, ClCl ⇌ CC(=O)Nc1ncccc1C(C)(C)Cl + hydrogen chloride, Cl	chlorination of a saturated carbon	-122
CC(=O)Nc1ncccc1C(N)=O + water, O ⇌ CC(=O)Nc1ncccc1C(=O)O + ammonia, N	hydrolysis of the C(=O)-N bond	0
CC(=O)Nc1ncccc1C(N)=O + chlorine, ClCl ⇌ CC(=O)Nc1nc(Cl)ccc1C(N)=O + hydrogen chloride, Cl	chlorination of the aromatic ring	-129